**Calculated enthalpies of homolysis (isolated molecules, 298.15 K, ±0.6 kcal/mol)**

**CSC1CCCCC1S(C)(=O)=O**

bond,radicals formed,enthalpy of homolysis (kcal/mol)
C-H,[CH2]S(=O)(=O)C1CCCCC1SC + [H],102.8
C-H,CSC1CC[CH]CC1S(C)(=O)=O + [H],100.1
C-H,CSC1C[CH]CCC1S(C)(=O)=O + [H],99.5
C-H,CSC1[CH]CCCC1S(C)(=O)=O + [H],98.6
C-H,CSC1CCC[CH]C1S(C)(=O)=O + [H],97.9
C-H,CSC1CCCC[C]1S(C)(=O)=O + [H],94.5
C-H,[CH2]SC1CCCCC1S(C)(=O)=O + [H],94.3
C-H,CS[C]1CCCCC1S(C)(=O)=O + [H],90.4
C-S,[CH3] + CS(=O)(=O)C1CCCCC1[S],74.2
C-S,C[S] + CS(=O)(=O)C1[CH]CCCC1,72.1
C-S,CSC1[CH]CCCC1 + C[S](=O)=O,70.9
C-S,CSC1CCCCC1[S](=O)=O + [CH3],69.6

**NCCNS(=O)(=O)c1cccc([N+](=O)[O-])c1**

bond,radicals formed,enthalpy of homolysis (kcal/mol)
C-H,NCCNS(=O)(=O)c1[c]c([N+](=O)[O-])ccc1 + [H],116.0
C-H,NCCNS(=O)(=O)c1cc[c]c([N+](=O)[O-])c1 + [H],115.9
C-H,NCCNS(=O)(=O)c1[c]ccc([N+](=O)[O-])c1 + [H],115.0
C-H,NCCNS(=O)(=O)c1c[c]cc([N+](=O)[O-])c1 + [H],113.7
N-H,NCC[N]S(=O)(=O)c1cccc([N+](=O)[O-])c1 + [H],104.1
N-H,[NH]CCNS(=O)(=O)c1cccc([N+](=O)[O-])c1 + [H],100.7
C-H,NC[CH]NS(=O)(=O)c1cccc([N+](=O)[O-])c1 + [H],94.1
C-H,N[CH]CNS(=O)(=O)c1cccc([N+](=O)[O-])c1 + [H],93.8
C-N,[CH2]CN + [NH]S(=O)(=O)c1cccc([N+](=O)[O-])c1,93.4
C-N,[NH2] + [CH2]CNS(=O)(=O)c1cccc([N+](=O)[O-])c1,88.9
C-S,NCCN[S](=O)=O + O=[N+]([O-])c1c[c]ccc1,83.9
C-C,[CH2]N + [CH2]NS(=O)(=O)c1cccc([N+](=O)[O-])c1,80.9
N-S,[NH]CCN + O=[N+]([O-])c1cccc([S](=O)=O)c1,77.0
C-N,NCCNS(=O)(=O)c1c[c]ccc1 + O=[N+][O-],72.1